## Computed enthalpies of homolysis (gas phase, 298.15 K, ±0.4 kcal/mol)

### CPc1ccco1

| bond | radicals formed | enthalpy of homolysis (kcal/mol) |
| --- | --- | --- |
| C-H | CPc1[c]cco1 + hydrogen atom ([H]) | 119.9 |
| C-H | CPc1c[c]co1 + hydrogen atom ([H]) | 119.9 |
| C-H | CPc1cc[c]o1 + hydrogen atom ([H]) | 118.9 |
| C-H | [CH2]Pc1ccco1 + hydrogen atom ([H]) | 98.8 |
| C-P | C[PH] + [c]1ccco1 | 93.7 |
| P-H | C[P]c1ccco1 + hydrogen atom ([H]) | 75.7 |
| C-P | methyl radical ([CH3]) + [PH]c1ccco1 | 67.7 |

### CS(=O)(=O)CP

| bond | radicals formed | enthalpy of homolysis (kcal/mol) |
| --- | --- | --- |
| C-H | [CH2]S(=O)(=O)CP + hydrogen atom ([H]) | 104.5 |
| C-H | CS(=O)(=O)[CH]P + hydrogen atom ([H]) | 97.3 |
| P-H | CS(=O)(=O)C[PH] + hydrogen atom ([H]) | 82.6 |
| C-P | [CH2]S(C)(=O)=O + [PH2] | 74.4 |
| C-S | methyl radical ([CH3]) + O=[S](=O)CP | 71.6 |
| C-S | C[S](=O)=O + [CH2]P | 68.4 |

### CS(=O)(=O)CPCCO

| bond | radicals formed | enthalpy of homolysis (kcal/mol) |
| --- | --- | --- |
| O-H | CS(=O)(=O)CPCC[O] + hydrogen atom ([H]) | 108.7 |
| C-H | [CH2]S(=O)(=O)CPCCO + hydrogen atom ([H]) | 104.6 |
| C-H | CS(=O)(=O)[CH]PCCO + hydrogen atom ([H]) | 97.4 |
| C-H | CS(=O)(=O)CP[CH]CO + hydrogen atom ([H]) | 96.1 |
| C-O | [CH2]CPCS(C)(=O)=O + hydroxyl radical ([OH]) | 95.9 |
| C-H | CS(=O)(=O)CPC[CH]O + hydrogen atom ([H]) | 92.9 |
| C-C | [CH2]PCS(C)(=O)=O + [CH2]O | 87.0 |
| P-H | CS(=O)(=O)C[P]CCO + hydrogen atom ([H]) | 81.8 |
| C-P | [CH2]S(C)(=O)=O + OCC[PH] | 80.1 |
| C-P | CS(=O)(=O)C[PH] + [CH2]CO | 77.5 |
| C-S | C[S](=O)=O + [CH2]PCCO | 71.7 |
| C-S | methyl radical ([CH3]) + O=[S](=O)CPCCO | 70.9 |